Geometry and vibrations, calculated (gas phase, Å, at the energy minimum):

**COC/C=C\c1cccc(CN)c1, C11H15NO**

Harmonic vibrations (cm^-1): 7, 44, 57, 101, 109, 140, 166, 226, 233, 266, 288, 332, 369, 428, 441, 474, 490, 559, 628, 684, 717, 738, 761, 824, 874, 899, 925, 952, 968, 983, 993, 997, 1002, 1016, 1092, 1096, 1110, 1151, 1156, 1179, 1183, 1192, 1224, 1246, 1262, 1286, 1326, 1349, 1374, 1392, 1399, 1451, 1471, 1477, 1496, 1498, 1512, 1523, 1529, 1628, 1652, 1663, 1694, 2984, 2991, 3026, 3043, 3052, 3100, 3143, 3147, 3161, 3170, 3177, 3178, 3198, 3488, 3572
Zero-point energy: 632 kJ/mol
Entropy at 298.15 K (vibrations below 60 cm^-1 counted as 60): 480.4 J/(mol K)
Rotational constants (GHz): 0.968, 0.623, 0.399

28
C11H15NO
C 0.0132 2.7301 0.6599
H -0.0403 3.7059 0.1946
C 0.2252 -1.1571 2.4880
H -0.9000 -0.2718 -1.5510
C 0.5360 0.9820 -2.5256
C -0.0130 -2.6091 -2.2139
H 0.7303 -3.3962 -2.1314
C 0.5189 0.3829 0.5237
O 0.6765 -1.3832 -2.2911
H 1.2911 2.7542 -1.7435
H -1.7514 -1.6183 2.2925
C -0.3320 2.5760 1.9942
C 0.7868 1.8222 -1.5127
H -0.6534 3.4326 2.5702
C -0.2587 1.3211 2.5935
C 0.4272 1.6294 -0.0990
H 0.8896 1.2515 -3.5126
H -0.6698 -2.6391 -1.3371
H 1.1654 -1.6425 2.2253
H 0.8964 -0.4610 -0.0430
H -0.8415 -0.4408 -3.3137
H -0.6236 -2.7789 -3.1058
H -0.8371 -2.1895 1.0878
H 0.2045 -1.0656 3.5739
C 0.1703 0.2155 1.8642
N -0.8612 -2.0571 2.0914
C -0.2284 -0.2969 -2.4164
H -0.5209 1.2037 3.6375

**CN(C)C(=O)C(=O)c1cccs1, C8H9NO2S**

Harmonic vibrations (cm^-1): 34, 52, 74, 87, 121, 154, 166, 212, 242, 254, 356, 369, 420, 452, 487, 574, 630, 673, 735, 746, 768, 785, 839, 875, 885, 936, 996, 1074, 1090, 1100, 1132, 1172, 1180, 1264, 1297, 1318, 1389, 1439, 1451, 1462, 1486, 1493, 1509, 1512, 1552, 1562, 1703, 1713, 3034, 3040, 3095, 3100, 3176, 3182, 3223, 3240, 3250
Zero-point energy: 420 kJ/mol
Entropy at 298.15 K (vibrations below 60 cm^-1 counted as 60): 464.8 J/(mol K)
Rotational constants (GHz): 1.848, 0.494, 0.430

21
C8H9NO2S
C 3.4523 1.8113 -1.1617
H 4.4503 2.1960 -1.2894
O 0.1821 1.2111 1.8305
H 2.9356 1.1308 -3.1491
C 0.1727 0.8683 0.6625
H -3.1554 -0.8932 -0.6166
C -1.0605 0.1926 0.0584
C 1.2814 1.1343 -0.2480
C -0.9704 -1.5034 1.8726
H -3.5569 -1.3922 1.0419
C 2.6453 1.2492 -2.1172
H -0.9748 -2.5841 1.7319
N -1.5593 -0.8823 0.7024
H -1.5441 -1.2631 2.7682
H 0.0503 -1.1732 2.0200
C 1.3928 0.8588 -1.5922
O -1.5539 0.6902 -0.9452
H 0.5881 0.4248 -2.1638
H -2.6704 -2.4979 -0.0222
C -2.8124 -1.4512 0.2471
S 2.7072 1.8732 0.3698

**C[S@](=O)[C@H](O)C[C@H]1CO1, C5H10O3S**

Harmonic vibrations (cm^-1): 58, 85, 121, 154, 201, 229, 268, 301, 337, 364, 437, 526, 532, 601, 689, 779, 788, 852, 896, 938, 959, 975, 1045, 1059, 1078, 1116, 1154, 1169, 1182, 1231, 1287, 1303, 1328, 1364, 1374, 1443, 1457, 1461, 1469, 1474, 1543, 3027, 3029, 3050, 3093, 3125, 3132, 3157, 3164, 3226, 3611
Zero-point energy: 402 kJ/mol
Entropy at 298.15 K (vibrations below 60 cm^-1 counted as 60): 411.6 J/(mol K)
Rotational constants (GHz): 3.072, 0.769, 0.729

19
C5H10O3S
O 0.8242 2.0092 -2.2142
H 0.9205 -0.4600 -3.5837
C -0.0372 0.6494 -0.1921
O -1.7108 0.3820 2.2104
C -0.9532 -0.7235 1.7235
C -0.5742 -0.6863 0.2644
H -0.6547 1.4637 0.2016
H 0.1750 -1.4556 0.0719
H 1.6355 1.5279 -0.4077
C 0.7063 -0.5920 -2.5265
H -0.3514 -0.1442 3.7592
O 1.3067 0.8053 0.1562
H -1.3234 -1.6849 2.0636
S -0.1522 0.8970 -2.0112
H 1.6303 -0.6775 -1.9591
C -0.3861 0.1734 2.7257
H 0.0653 -1.4594 -2.3830
H -1.4663 -0.9326 -0.3192
H 0.3458 0.9080 2.4203

**C[S@](=O)[C@H](O)C[C@@H]1CO1, C5H10O3S**

Harmonic vibrations (cm^-1): 62, 94, 108, 170, 207, 233, 272, 305, 332, 362, 464, 490, 552, 614, 634, 710, 794, 876, 940, 946, 967, 982, 1048, 1069, 1098, 1129, 1142, 1163, 1176, 1224, 1288, 1297, 1313, 1326, 1366, 1449, 1463, 1468, 1471, 1486, 1537, 2992, 3048, 3050, 3104, 3115, 3134, 3160, 3168, 3212, 3590
Zero-point energy: 402 kJ/mol
Entropy at 298.15 K (vibrations below 60 cm^-1 counted as 60): 409.9 J/(mol K)
Rotational constants (GHz): 2.488, 0.954, 0.811

19
C5H10O3S
C -1.5057 0.4261 0.7210
C 0.2759 -1.2892 0.2899
H -2.3233 1.7703 -0.8129
H 1.8508 0.0379 -1.5581
O 0.7653 -2.1748 -0.6642
H -2.9533 2.0832 0.8851
O 2.7979 -1.2323 0.7899
C -0.9427 -0.5717 -0.2461
H 2.8612 1.1920 -0.6445
H -1.6948 -1.3338 -0.4630
C -2.2110 1.6151 0.2530
H 0.0359 -1.8040 1.2289
O -0.8665 1.7104 0.7368
H 1.6720 -2.3854 -0.3739
H -1.7462 0.0556 1.7122
C 1.8838 0.7214 -0.7123
H -0.6975 -0.0790 -1.1871
S 1.6966 -0.2171 0.8024
H 1.1018 1.4753 -0.7572